## Computed bond lengths and angles (isolated molecules, atoms numbered as in the SMILES, hydrogens last)

### Cc1nnc(NS(=O)(=O)c2nncs2)s1

bond	length (Å)
C1-C2	1.489
C2:N3	1.296
N3:N4	1.372
N4:C5	1.295
C5-N6	1.396
N6-S7	1.633
S7=O8	1.422
S7=O9	1.415
S7-C10	1.768
C10:N11	1.299
N11:N12	1.363
N12:C13	1.305
C13:S14	1.713
C5:S15	1.725
S15:C2	1.738
S14:C10	1.713

angle	value (degrees)
C1-C2-N3	123.4
C1-C2-S15	122.5
N3-C2-S15	114.1
C2-N3-N4	113.0
N3-N4-C5	111.8
N4-C5-N6	120.1
N4-C5-S15	115.3
N6-C5-S15	124.6
C5-N6-S7	122.7
N6-S7-O8	107.7
N6-S7-O9	106.1
N6-S7-C10	104.6
O8-S7-O9	123.2
O8-S7-C10	105.1

### Cc1nnc(O)c([Si](C)(C)C)c1NO

bond	length (Å)
C1-C2	1.499
C2:N3	1.319
N3:N4	1.334
N4:C5	1.319
C5-O6	1.351
C5:C7	1.410
C7-Si8	1.900
Si8-C9	1.867
Si8-C10	1.886
Si8-C11	1.863
C7:C12	1.388
C12-N13	1.400
N13-O14	1.418
C12:C2	1.419

angle	value (degrees)
C1-C2-N3	116.3
C1-C2-C12	121.8
N3-C2-C12	121.9
C2-N3-N4	119.8
N3-N4-C5	119.1
N4-C5-O6	114.6
N4-C5-C7	126.8
O6-C5-C7	118.5
C5-C7-Si8	121.4
C5-C7-C12	112.0
Si8-C7-C12	126.4
C7-Si8-C9	110.1
C7-Si8-C10	109.1
C7-Si8-C11	110.9

### Cc1nnc(OC#N)o1

bond	length (Å)
C1-C2	1.475
C2:N3	1.286
N3:N4	1.411
N4:C5	1.275
C5-O6	1.354
O6-C7	1.308
C7#N8	1.156
C5:O9	1.333
O9:C2	1.377

angle	value (degrees)
C1-C2-N3	129.1
C1-C2-O9	118.5
N3-C2-O9	112.4
C2-N3-N4	106.7
N3-N4-C5	103.7
N4-C5-O6	129.5
N4-C5-O9	116.6
O6-C5-O9	113.8
C5-O6-C7	115.7
O6-C7-N8	174.8
C5-O9-C2	100.5

### Cc1nnc(P(C)C)c2cccc([N+](=O)[O-])c12

bond	length (Å)
C1-C2	1.499
C2:N3	1.312
N3:N4	1.363
N4:C5	1.309
C5-P6	1.843
P6-C7	1.843
P6-C8	1.825
C5:C9	1.434
C9:C10	1.412
C10:C11	1.372
C11:C12	1.403
C12:C13	1.370
C13-N14	1.467
N14=O15	1.222
N14-O16	1.221
C13:C17	1.413
C17:C2	1.439
C17:C9	1.410

angle	value (degrees)
C1-C2-N3	114.3
C1-C2-C17	123.9
N3-C2-C17	121.7
C2-N3-N4	121.4
N3-N4-C5	120.4
N4-C5-P6	117.4
N4-C5-C9	122.2
P6-C5-C9	120.3
C5-P6-C7	98.1
C5-P6-C8	100.3
C7-P6-C8	99.9
C5-C9-C10	122.1
C5-C9-C17	117.1
C10-C9-C17	120.8

### Cc1nnc([P@](C)CC(=O)[C@H]2SCCC[C@]2(F)B(O)O)s1

bond	length (Å)
C1-C2	1.488
C2:N3	1.304
N3:N4	1.368
N4:C5	1.307
C5-P6	1.829
P6-C7	1.830
P6-C8	1.876
C8-C9	1.499
C9=O10	1.215
C9-C11	1.527
C11-S12	1.827
S12-C13	1.807
C13-C14	1.527
C14-C15	1.540
C15-C16	1.524
C16-F17	1.427
C16-B18	1.610
B18-O19	1.355
B18-O20	1.357
C5:S21	1.722
S21:C2	1.722
C16-C11	1.524

angle	value (degrees)
C1-C2-N3	123.1
C1-C2-S21	123.6
N3-C2-S21	113.2
C2-N3-N4	112.9
N3-N4-C5	113.1
N4-C5-P6	124.1
N4-C5-S21	113.0
P6-C5-S21	122.9
C5-P6-C7	98.6
C5-P6-C8	99.8
C7-P6-C8	102.5
P6-C8-C9	114.1
C8-C9-O10	120.5
C8-C9-C11	121.0

### Cc1nnc([P@](C)CC(=O)[C@@H]2SCCC[C@@]2(F)B(O)O)s1

bond	length (Å)
C1-C2	1.490
C2:N3	1.305
N3:N4	1.369
N4:C5	1.304
C5-P6	1.834
P6-C7	1.838
P6-C8	1.848
C8-C9	1.504
C9=O10	1.213
C9-C11	1.527
C11-S12	1.814
S12-C13	1.806
C13-C14	1.518
C14-C15	1.523
C15-C16	1.525
C16-F17	1.412
C16-B18	1.603
B18-O19	1.352
B18-O20	1.359
C5:S21	1.722
S21:C2	1.720
C16-C11	1.538

angle	value (degrees)
C1-C2-N3	122.9
C1-C2-S21	123.7
N3-C2-S21	113.3
C2-N3-N4	112.7
N3-N4-C5	113.1
N4-C5-P6	123.9
N4-C5-S21	113.1
P6-C5-S21	122.8
C5-P6-C7	98.3
C5-P6-C8	96.2
C7-P6-C8	97.8
P6-C8-C9	111.6
C8-C9-O10	122.1
C8-C9-C11	119.5